Calculated reaction energies (gas phase, 298.15 K, ±0.5 to 1.3 kcal/mol)

reaction,type,heat of reaction (kcal/mol)
O=[N+]([O-])c1n[nH]cc1F + O (water) → Fc1cn[nH]c1 + O[N+](=O)[O-] (nitric acid),reverse of the nitration of the aromatic ring with nitric acid,22.2
Fc1cn[nH]c1Cl + Cl (hydrogen chloride) → Fc1cn[nH]c1 + ClCl (chlorine),reverse of the chlorination of the aromatic ring,24.7
O=[N+]([O-])c1[nH]ncc1F + O (water) → Fc1cn[nH]c1 + O[N+](=O)[O-] (nitric acid),reverse of the nitration of the aromatic ring with nitric acid,23.2
Fc1c[nH]nc1Cl + Cl (hydrogen chloride) → Fc1cn[nH]c1 + ClCl (chlorine),reverse of the chlorination of the aromatic ring,26.0
O=[N+]([O-])c1n[nH]nc1F + O (water) → Fc1cn[nH]n1 + O[N+](=O)[O-] (nitric acid),reverse of the nitration of the aromatic ring with nitric acid,19.4
Fc1n[nH]nc1Cl + Cl (hydrogen chloride) → Fc1cn[nH]n1 + ClCl (chlorine),reverse of the chlorination of the aromatic ring,24.2
O=[N+]([O-])c1nc2ccccc2c2ccnc(C=NCc3cnc(F)cn3)c12 + O (water) → Fc1cnc(CN=Cc2nccc3c2cnc2ccccc23)cn1 + O[N+](=O)[O-] (nitric acid),reverse of the nitration of the aromatic ring with nitric acid,24.0
Fc1cnc(CNCc2nccc3c2cnc2ccccc23)cn1 → Fc1cnc(CN=Cc2nccc3c2cnc2ccccc23)cn1 + [H][H] (hydrogen),reverse of the hydrogenation of the C=N bond,22.3
Fc1cnc(CN=Cc2nccc3c2c(Cl)nc2ccccc23)cn1 + Cl (hydrogen chloride) → Fc1cnc(CN=Cc2nccc3c2cnc2ccccc23)cn1 + ClCl (chlorine),reverse of the chlorination of the aromatic ring,23.6